Computed conformers (gas phase, atoms numbered as in the SMILES, hydrogens last, from a machine-learned potential, ±0.4 kJ/mol)

C#C/C(=C\C=C)C(=O)NC(C)=O

conformer	shape	relative energy (kJ/mol)
1	C3-C4-C5-C6 180°; C2-C3-C7-O8 -180°; C3-C7-N9-C10 -180°; C7-N9-C10-C11 0°	0.00
2	C3-C4-C5-C6 -18°; C2-C3-C7-O8 180°; C3-C7-N9-C10 -179°; C7-N9-C10-C11 -1°	15.90
3	C3-C4-C5-C6 -179°; C2-C3-C7-O8 -179°; C3-C7-N9-C10 -179°; C7-N9-C10-C11 -178°	22.99
4	C3-C4-C5-C6 -179°; C2-C3-C7-O8 -141°; C3-C7-N9-C10 35°; C7-N9-C10-C11 177°	29.09

C=CO[C@H](/C=C/OC(F)(F)F)C(C)(C)C

conformer	shape	relative energy (kJ/mol)
1	C1-C2-O3-C4 8°; C2-O3-C4-C5 -82°; O3-C4-C5-C6 -10°; C5-C6-O7-C8 -179°; C6-O7-C8-F9 -60°	0.00
2	C1-C2-O3-C4 170°; C2-O3-C4-C5 -78°; O3-C4-C5-C6 -10°; C5-C6-O7-C8 175°; C6-O7-C8-F9 -60°	2.62
3	C1-C2-O3-C4 169°; C2-O3-C4-C5 -72°; O3-C4-C5-C6 121°; C5-C6-O7-C8 -172°; C6-O7-C8-F9 -180°	3.79
4	C1-C2-O3-C4 8°; C2-O3-C4-C5 -81°; O3-C4-C5-C6 -12°; C5-C6-O7-C8 2°; C6-O7-C8-F9 179°	4.13

CCO[C@H]1CNC[C@@H]1OC(F)(F)F

conformer	shape	relative energy (kJ/mol)
1	C1-C2-O3-C4 179°; C2-O3-C4-C5 169°; C7-C8-O9-C10 93°; C8-O9-C10-F11 65°	0.00
2	C1-C2-O3-C4 -178°; C2-O3-C4-C5 83°; C7-C8-O9-C10 90°; C8-O9-C10-F11 -55°	2.13
3	C1-C2-O3-C4 -177°; C2-O3-C4-C5 169°; C7-C8-O9-C10 94°; C8-O9-C10-F11 -177°	3.41
4	C1-C2-O3-C4 77°; C2-O3-C4-C5 149°; C7-C8-O9-C10 154°; C8-O9-C10-F11 61°	6.31
5	C1-C2-O3-C4 174°; C2-O3-C4-C5 70°; C7-C8-O9-C10 94°; C8-O9-C10-F11 64°	6.84

C=C[C@H]1CCCC[C@H]1C

conformer	shape	relative energy (kJ/mol)
1	C1-C2-C3-C4 116°; C2 on C3 axial; C9 on C8 equatorial	0.00
2	C1-C2-C3-C4 -2°; C2 on C3 equatorial; C9 on C8 axial	1.49
3	C1-C2-C3-C4 123°; C2 on C3 equatorial; C9 on C8 axial	2.00
4	C1-C2-C3-C4 7°; C2 on C3 axial; C9 on C8 equatorial	4.39
5	C1-C2-C3-C4 -148°; C2 on C3 equatorial; C9 on C8 axial	8.05

C=C[C@H]1CCCC[C@@H]1C

conformer	shape	relative energy (kJ/mol)
1	C1-C2-C3-C4 115°; C2 on C3 equatorial; C9 on C8 equatorial	0.00
2	C1-C2-C3-C4 -13°; C2 on C3 equatorial; C9 on C8 equatorial	4.64
3	C1-C2-C3-C4 118°; C2 on C3 axial; C9 on C8 axial	12.82
4	C1-C2-C3-C4 9°; C2 on C3 axial; C9 on C8 axial	13.54
5	C1-C2-C3-C4 -133°; C2 on C3 axial; C9 on C8 axial	13.91

N#CC[SiH2]CCc1ccccc1

conformer	shape	relative energy (kJ/mol)
1	C2-C3-Si4-C5 49°; C3-Si4-C5-C6 78°; Si4-C5-C6-C7 -53°; C5-C6-C7-C8 -67°	0.00
2	C2-C3-Si4-C5 175°; C3-Si4-C5-C6 80°; Si4-C5-C6-C7 -55°; C5-C6-C7-C8 -70°	5.94
3	C2-C3-Si4-C5 -47°; C3-Si4-C5-C6 -49°; Si4-C5-C6-C7 -55°; C5-C6-C7-C8 -61°	7.88
4	C2-C3-Si4-C5 -65°; C3-Si4-C5-C6 69°; Si4-C5-C6-C7 62°; C5-C6-C7-C8 -111°	8.24
5	C2-C3-Si4-C5 -45°; C3-Si4-C5-C6 -52°; Si4-C5-C6-C7 179°; C5-C6-C7-C8 -86°	8.72